Bond lengths and angles, computed (gas phase, atoms numbered as in the SMILES, hydrogens last)

**COC(=O)C(=O)CO**

bond	length (Å)
C1-O2	1.436
O2-C3	1.322
C3=O4	1.205
C3-C5	1.528
C5=O6	1.206
C5-C7	1.504
C7-O8	1.397

angle	value (degrees)
C1-O2-C3	114.3
O2-C3-O4	126.0
O2-C3-C5	112.4
O4-C3-C5	121.6
C3-C5-O6	122.4
C3-C5-C7	115.6
O6-C5-C7	122.0
C5-C7-O8	110.9

**NC(=O)N1CCN(Cl)CC1**

bond	length (Å)
N1-C2	1.386
C2=O3	1.217
C2-N4	1.379
N4-C5	1.455
C5-C6	1.521
C6-N7	1.467
N7-Cl8	1.745
N7-C9	1.464
C9-C10	1.524
C10-N4	1.455

angle	value (degrees)
N1-C2-O3	121.6
N1-C2-N4	115.5
O3-C2-N4	123.0
C2-N4-C5	116.4
C2-N4-C10	122.2
C5-N4-C10	111.9
N4-C5-C6	110.8
C5-C6-N7	107.7
C6-N7-Cl8	108.2
C6-N7-C9	110.3
Cl8-N7-C9	108.0
N7-C9-C10	107.9
C9-C10-N4	110.7

**O=S(=O)(O)O[C@H]1CCC[C@@H]1Br**

bond	length (Å)
O1=S2	1.412
S2=O3	1.412
S2-O4	1.580
S2-O5	1.565
O5-C6	1.468
C6-C7	1.525
C7-C8	1.548
C8-C9	1.538
C9-C10	1.518
C10-Br11	1.953
C10-C6	1.522

angle	value (degrees)
O1-S2-O3	123.2
O1-S2-O4	108.9
O1-S2-O5	105.5
O3-S2-O4	105.1
O3-S2-O5	110.1
O4-S2-O5	102.2
S2-O5-C6	117.6
O5-C6-C7	106.2
O5-C6-C10	107.4
C7-C6-C10	105.0
C6-C7-C8	106.0
C7-C8-C9	105.7
C8-C9-C10	104.6
C9-C10-Br11	110.8

**ClCBCC1CC1**

bond	length (Å)
Cl1-C2	1.791
C2-B3	1.564
B3-C4	1.553
C4-C5	1.507
C5-C6	1.501
C6-C7	1.508
C7-C5	1.500

angle	value (degrees)
Cl1-C2-B3	116.0
C2-B3-C4	123.4
B3-C4-C5	116.9
C4-C5-C6	119.4
C4-C5-C7	120.0
C6-C5-C7	60.3
C5-C6-C7	59.8
C6-C7-C5	59.9

**C=C[C@H](N/C=C/C)C(=O)OC**

bond	length (Å)
C1=C2	1.329
C2-C3	1.512
C3-N4	1.435
N4-C5	1.390
C5=C6	1.339
C6-C7	1.497
C3-C8	1.520
C8=O9	1.205
C8-O10	1.335
O10-C11	1.434

angle	value (degrees)
C1-C2-C3	123.5
C2-C3-N4	114.1
C2-C3-C8	110.2
N4-C3-C8	108.3
C3-N4-C5	119.4
N4-C5-C6	126.8
C5-C6-C7	122.6
C3-C8-O9	124.6
C3-C8-O10	111.4
O9-C8-O10	124.0
C8-O10-C11	114.5